# Bond dissociation enthalpies (calculated, gas phase, 298.15 K, from a machine-learned potential, ±0.02 eV)

## NC(CCO)=NO

{"bond": "O-H", "radicals_formed": "NC(CC[O])=NO + [H]", "bond_dissociation_enthalpy_ev": 4.591}
{"bond": "C-C", "radicals_formed": "N[C]=NO + [CH2]CO", "bond_dissociation_enthalpy_ev": 4.548}
{"bond": "C-N", "radicals_formed": "[NH2] + OCC[C]=NO", "bond_dissociation_enthalpy_ev": 4.516}
{"bond": "C-O", "radicals_formed": "[CH2]CC(N)=NO + [OH]", "bond_dissociation_enthalpy_ev": 4.183}
{"bond": "C-H", "radicals_formed": "NC(C[CH]O)=NO + [H]", "bond_dissociation_enthalpy_ev": 4.131}
{"bond": "N-H", "radicals_formed": "[NH]C(CCO)=NO + [H]", "bond_dissociation_enthalpy_ev": 3.990}
{"bond": "C-H", "radicals_formed": "NC([CH]CO)=NO + [H]", "bond_dissociation_enthalpy_ev": 3.957}
{"bond": "O-H", "radicals_formed": "NC(CCO)=N[O] + [H]", "bond_dissociation_enthalpy_ev": 3.851}
{"bond": "C-C", "radicals_formed": "[CH2]C(N)=NO + [CH2]O", "bond_dissociation_enthalpy_ev": 3.443}
{"bond": "N-O", "radicals_formed": "[N]=C(N)CCO + [OH]", "bond_dissociation_enthalpy_ev": 2.908}

## CCCBOC(C)=O

{"bond": "B-O", "radicals_formed": "[BH]CCC + CC([O])=O", "bond_dissociation_enthalpy_ev": 5.919}
{"bond": "B-H", "radicals_formed": "CCC[B]OC(C)=O + [H]", "bond_dissociation_enthalpy_ev": 4.602}
{"bond": "C-B", "radicals_formed": "[CH2]CC + [BH]OC(C)=O", "bond_dissociation_enthalpy_ev": 4.511}
{"bond": "C-H", "radicals_formed": "[CH2]CCBOC(C)=O + [H]", "bond_dissociation_enthalpy_ev": 4.394}
{"bond": "C-H", "radicals_formed": "[CH2]C(=O)OBCCC + [H]", "bond_dissociation_enthalpy_ev": 4.250}
{"bond": "C-H", "radicals_formed": "C[CH]CBOC(C)=O + [H]", "bond_dissociation_enthalpy_ev": 4.164}
{"bond": "C-H", "radicals_formed": "CC[CH]BOC(C)=O + [H]", "bond_dissociation_enthalpy_ev": 3.977}
{"bond": "C-C", "radicals_formed": "CCCBO[C]=O + [CH3]", "bond_dissociation_enthalpy_ev": 3.970}
{"bond": "C-C", "radicals_formed": "[CH3] + [CH2]CBOC(C)=O", "bond_dissociation_enthalpy_ev": 3.788}
{"bond": "C-O", "radicals_formed": "CCCB[O] + C[C]=O", "bond_dissociation_enthalpy_ev": 3.767}
{"bond": "C-C", "radicals_formed": "[CH2]C + [CH2]BOC(C)=O", "bond_dissociation_enthalpy_ev": 3.539}

## COC1COC(F)C1

{"bond": "C-F", "radicals_formed": "COC1C[CH]OC1 + [F]", "bond_dissociation_enthalpy_ev": 5.105}
{"bond": "C-H", "radicals_formed": "COC1[CH]C(F)OC1 + [H]", "bond_dissociation_enthalpy_ev": 4.398}
{"bond": "C-H", "radicals_formed": "COC1CO[C](F)C1 + [H]", "bond_dissociation_enthalpy_ev": 4.362}
{"bond": "C-H", "radicals_formed": "COC1[CH]OC(F)C1 + [H]", "bond_dissociation_enthalpy_ev": 4.186}
{"bond": "C-H", "radicals_formed": "CO[C]1COC(F)C1 + [H]", "bond_dissociation_enthalpy_ev": 4.175}
{"bond": "C-H", "radicals_formed": "[CH2]OC1COC(F)C1 + [H]", "bond_dissociation_enthalpy_ev": 4.157}
{"bond": "C-O", "radicals_formed": "C[O] + FC1C[CH]CO1", "bond_dissociation_enthalpy_ev": 3.664}
{"bond": "C-O", "radicals_formed": "[CH3] + [O]C1COC(F)C1", "bond_dissociation_enthalpy_ev": 3.651}

## CC(C)CC(C)(C)C#N

{"bond": "C-C", "radicals_formed": "C[C](C)CC(C)C + [C]#N", "bond_dissociation_enthalpy_ev": 5.071}
{"bond": "C-H", "radicals_formed": "[CH2]C(C)(C#N)CC(C)C + [H]", "bond_dissociation_enthalpy_ev": 4.491}
{"bond": "C-H", "radicals_formed": "[CH2]C(C)CC(C)(C)C#N + [H]", "bond_dissociation_enthalpy_ev": 4.412}
{"bond": "C-H", "radicals_formed": "CC(C)[CH]C(C)(C)C#N + [H]", "bond_dissociation_enthalpy_ev": 4.301}
{"bond": "C-H", "radicals_formed": "C[C](C)CC(C)(C)C#N + [H]", "bond_dissociation_enthalpy_ev": 4.134}
{"bond": "C-C", "radicals_formed": "C[CH]C + [CH2]C(C)(C)C#N", "bond_dissociation_enthalpy_ev": 3.815}
{"bond": "C-C", "radicals_formed": "[CH3] + C[CH]CC(C)(C)C#N", "bond_dissociation_enthalpy_ev": 3.756}
{"bond": "C-C", "radicals_formed": "C[C](C#N)CC(C)C + [CH3]", "bond_dissociation_enthalpy_ev": 3.389}
{"bond": "C-C", "radicals_formed": "[CH2]C(C)C + C[C](C)C#N", "bond_dissociation_enthalpy_ev": 3.383}

## C=CCC(=NO)OC

{"bond": "C-H", "radicals_formed": "[CH]=CCC(=NO)OC + [H]", "bond_dissociation_enthalpy_ev": 4.829}
{"bond": "C-H", "radicals_formed": "C=[C]CC(=NO)OC + [H]", "bond_dissociation_enthalpy_ev": 4.715}
{"bond": "C-H", "radicals_formed": "[CH2]OC(CC=C)=NO + [H]", "bond_dissociation_enthalpy_ev": 4.314}
{"bond": "C-O", "radicals_formed": "C=CC[C]=NO + C[O]", "bond_dissociation_enthalpy_ev": 4.311}
{"bond": "C-C", "radicals_formed": "[CH]=C + [CH2]C(=NO)OC", "bond_dissociation_enthalpy_ev": 3.945}
{"bond": "O-H", "radicals_formed": "C=CCC(=N[O])OC + [H]", "bond_dissociation_enthalpy_ev": 3.864}
{"bond": "C-C", "radicals_formed": "[CH2]C=C + CO[C]=NO", "bond_dissociation_enthalpy_ev": 3.787}
{"bond": "C-H", "radicals_formed": "C=C[CH]C(=NO)OC + [H]", "bond_dissociation_enthalpy_ev": 3.460}
{"bond": "N-O", "radicals_formed": "C=CCC(=[N])OC + [OH]", "bond_dissociation_enthalpy_ev": 2.714}
{"bond": "C-O", "radicals_formed": "C=CCC([O])=NO + [CH3]", "bond_dissociation_enthalpy_ev": 2.492}

## CCCOCC(F)(F)F

{"bond": "C-F", "radicals_formed": "CCCOC[C](F)F + [F]", "bond_dissociation_enthalpy_ev": 5.518}
{"bond": "C-H", "radicals_formed": "[CH2]CCOCC(F)(F)F + [H]", "bond_dissociation_enthalpy_ev": 4.412}
{"bond": "C-H", "radicals_formed": "C[CH]COCC(F)(F)F + [H]", "bond_dissociation_enthalpy_ev": 4.313}
{"bond": "C-H", "radicals_formed": "CC[CH]OCC(F)(F)F + [H]", "bond_dissociation_enthalpy_ev": 4.178}
{"bond": "C-H", "radicals_formed": "CCCO[CH]C(F)(F)F + [H]", "bond_dissociation_enthalpy_ev": 4.150}
{"bond": "C-C", "radicals_formed": "[CH2]OCCC + F[C](F)F", "bond_dissociation_enthalpy_ev": 4.104}
{"bond": "C-C", "radicals_formed": "[CH3] + [CH2]COCC(F)(F)F", "bond_dissociation_enthalpy_ev": 3.944}
{"bond": "C-C", "radicals_formed": "[CH2]C + [CH2]OCC(F)(F)F", "bond_dissociation_enthalpy_ev": 3.806}
{"bond": "C-O", "radicals_formed": "[CH2]CC + [O]CC(F)(F)F", "bond_dissociation_enthalpy_ev": 3.782}
{"bond": "C-O", "radicals_formed": "CCC[O] + [CH2]C(F)(F)F", "bond_dissociation_enthalpy_ev": 3.704}

## C=Cc1csc(C#N)n1

{"bond": "C-C", "radicals_formed": "C=Cc1cs[c]n1 + [C]#N", "bond_dissociation_enthalpy_ev": 5.526}
{"bond": "C-C", "radicals_formed": "[CH]=C + N#Cc1n[c]cs1", "bond_dissociation_enthalpy_ev": 5.226}
{"bond": "C-H", "radicals_formed": "C=Cc1[c]sc(C#N)n1 + [H]", "bond_dissociation_enthalpy_ev": 5.155}
{"bond": "C-H", "radicals_formed": "[CH]=Cc1csc(C#N)n1 + [H]", "bond_dissociation_enthalpy_ev": 4.876}
{"bond": "C-H", "radicals_formed": "C=[C]c1csc(C#N)n1 + [H]", "bond_dissociation_enthalpy_ev": 4.668}

## C#CC(C)CC=O

{"bond": "C-H", "radicals_formed": "[C]#CC(C)CC=O + [H]", "bond_dissociation_enthalpy_ev": 5.776}
{"bond": "C-C", "radicals_formed": "[C]#C + C[CH]CC=O", "bond_dissociation_enthalpy_ev": 5.344}
{"bond": "C-H", "radicals_formed": "C#CC([CH2])CC=O + [H]", "bond_dissociation_enthalpy_ev": 4.454}
{"bond": "C-H", "radicals_formed": "C#CC(C)[CH]C=O + [H]", "bond_dissociation_enthalpy_ev": 3.984}
{"bond": "C-H", "radicals_formed": "C#CC(C)C[C]=O + [H]", "bond_dissociation_enthalpy_ev": 3.875}
{"bond": "C-H", "radicals_formed": "C#C[C](C)CC=O + [H]", "bond_dissociation_enthalpy_ev": 3.781}
{"bond": "C-C", "radicals_formed": "C#CC([CH2])C + [CH]=O", "bond_dissociation_enthalpy_ev": 3.670}
{"bond": "C-C", "radicals_formed": "C#C[CH]CC=O + [CH3]", "bond_dissociation_enthalpy_ev": 3.403}
{"bond": "C-C", "radicals_formed": "C#C[CH]C + [CH2]C=O", "bond_dissociation_enthalpy_ev": 3.066}